## Bonds broken and formed, calculated (isolated molecules, 298.15 K, bond dissociation enthalpies in kJ/mol, machine-learned potential, ±2 kJ/mol)

COC(=O)C(C)(C)CS(C)(=O)=O + bromine (BrBr) → COC(=O)C(C)(C)Br + CS(=O)(=O)CBr: ΔH -2.8 kJ/mol
  broken: C-C in COC(=O)C(C)(C)CS(C)(=O)=O 344.9, Br-Br in bromine (BrBr) 192.5
  formed: C-Br in COC(=O)C(C)(C)Br 251.8, C-Br in CS(=O)(=O)CBr 288.4